Calculated geometry (gas phase, Å, at the energy minimum):

**O=[N+]([O-])[C@H]1C=C(C(F)F)C1, C5H5F2NO2**

15
C5H5F2NO2
O -0.39 -2.78 -1.72
N 0.38 -2.09 -1.08
O 1.59 -1.99 -1.27
C -0.22 -1.28 0.02
C 0.72 -0.38 0.78
C 0.08 0.73 0.40
C 0.23 2.16 0.74
F -0.87 2.60 1.41
F 0.33 2.89 -0.39
C -0.92 0.02 -0.49
H -0.85 -1.95 0.59
H 1.57 -0.60 1.41
H 1.11 2.37 1.36
H -0.79 0.19 -1.55
H -1.97 0.11 -0.22

Rotational constants (GHz): 3.464, 0.645, 0.629

**C=C[C@H](OC/C=C/[S@](C)=O)C(F)F, C8H12F2O2S**

25
C8H12F2O2S
C 0.41 -2.91 0.76
C -0.69 -2.15 0.74
C -0.72 -0.72 1.20
O 0.52 -0.34 1.75
C 0.95 0.96 1.37
C 1.36 1.01 -0.07
C 0.80 1.82 -0.96
S 1.40 1.84 -2.63
C -0.14 1.28 -3.37
O 2.37 0.74 -2.76
C -1.78 -0.53 2.26
F -1.88 0.79 2.58
F -3.00 -0.90 1.78
H 1.35 -2.51 1.12
H 0.38 -3.93 0.41
H -1.63 -2.54 0.38
H -0.99 -0.08 0.36
H 0.18 1.70 1.59
H 1.81 1.17 2.01
H 2.14 0.33 -0.40
H 0.02 2.54 -0.72
H 0.03 1.23 -4.45
H -0.37 0.29 -2.98
H -0.94 1.99 -3.15
H -1.57 -1.08 3.18

Rotational constants (GHz): 1.054, 0.324, 0.311